Conformers, calculated (isolated molecules, atoms numbered as in the SMILES, hydrogens last, ±0.4 kJ/mol)

C=C[C@@H](OC/C=C/SC)c1ccc(OC)cc1

conformer  shape                                                                                      ΔE (kJ/mol)
1          C1-C2-C3-O4 123°; C2-C3-O4-C5 -175°; C3-O4-C5-C6 -89°; O4-C5-C6-C7 130°; C6-C7-S8-C9 153°  0.0
2          C1-C2-C3-O4 -2°; C2-C3-O4-C5 -171°; C3-O4-C5-C6 174°; O4-C5-C6-C7 125°; C6-C7-S8-C9 150°   0.6
3          C1-C2-C3-O4 -1°; C2-C3-O4-C5 -171°; C3-O4-C5-C6 179°; O4-C5-C6-C7 4°; C6-C7-S8-C9 147°     0.8
4          C1-C2-C3-O4 -132°; C2-C3-O4-C5 -165°; C3-O4-C5-C6 -170°; O4-C5-C6-C7 6°; C6-C7-S8-C9 148°  1.1
5          C1-C2-C3-O4 -1°; C2-C3-O4-C5 -172°; C3-O4-C5-C6 178°; O4-C5-C6-C7 114°; C6-C7-S8-C9 -158°  1.9

C=C[C@@H](OC/C=C\SC)c1ccc(OC)cc1

conformer  shape                                                                                       ΔE (kJ/mol)
1          C1-C2-C3-O4 -3°; C2-C3-O4-C5 -178°; C3-O4-C5-C6 63°; O4-C5-C6-C7 -136°; C6-C7-S8-C9 146°    0.0
2          C1-C2-C3-O4 -2°; C2-C3-O4-C5 -172°; C3-O4-C5-C6 176°; O4-C5-C6-C7 143°; C6-C7-S8-C9 -152°   3.6
3          C1-C2-C3-O4 115°; C2-C3-O4-C5 -77°; C3-O4-C5-C6 -73°; O4-C5-C6-C7 132°; C6-C7-S8-C9 -161°   4.0
4          C1-C2-C3-O4 -1°; C2-C3-O4-C5 -171°; C3-O4-C5-C6 -180°; O4-C5-C6-C7 -143°; C6-C7-S8-C9 152°  4.6
5          C1-C2-C3-O4 122°; C2-C3-O4-C5 -69°; C3-O4-C5-C6 -175°; O4-C5-C6-C7 -148°; C6-C7-S8-C9 157°  6.5

C=C[C@@H](OC/C=C/SC)c1ccccc1

conformer  shape                                                                                        ΔE (kJ/mol)
1          C1-C2-C3-O4 -134°; C2-C3-O4-C5 -174°; C3-O4-C5-C6 59°; O4-C5-C6-C7 -118°; C6-C7-S8-C9 -179°  0.0
2          C1-C2-C3-O4 -2°; C2-C3-O4-C5 -172°; C3-O4-C5-C6 177°; O4-C5-C6-C7 2°; C6-C7-S8-C9 143°       3.0
3          C1-C2-C3-O4 122°; C2-C3-O4-C5 -162°; C3-O4-C5-C6 80°; O4-C5-C6-C7 11°; C6-C7-S8-C9 152°      3.9
4          C1-C2-C3-O4 125°; C2-C3-O4-C5 -169°; C3-O4-C5-C6 180°; O4-C5-C6-C7 126°; C6-C7-S8-C9 149°    4.9
5          C1-C2-C3-O4 -4°; C2-C3-O4-C5 -94°; C3-O4-C5-C6 -80°; O4-C5-C6-C7 -6°; C6-C7-S8-C9 169°       5.1

C=C[C@@H](OC/C=C\SC)c1ccccc1

conformer  shape                                                                                        ΔE (kJ/mol)
1          C1-C2-C3-O4 -1°; C2-C3-O4-C5 -171°; C3-O4-C5-C6 -89°; O4-C5-C6-C7 135°; C6-C7-S8-C9 -152°    0.0
2          C1-C2-C3-O4 115°; C2-C3-O4-C5 -75°; C3-O4-C5-C6 -72°; O4-C5-C6-C7 132°; C6-C7-S8-C9 -162°    0.4
3          C1-C2-C3-O4 -132°; C2-C3-O4-C5 -166°; C3-O4-C5-C6 179°; O4-C5-C6-C7 144°; C6-C7-S8-C9 -155°  2.2
4          C1-C2-C3-O4 -133°; C2-C3-O4-C5 -169°; C3-O4-C5-C6 175°; O4-C5-C6-C7 138°; C6-C7-S8-C9 -152°  2.2
5          C1-C2-C3-O4 123°; C2-C3-O4-C5 -170°; C3-O4-C5-C6 175°; O4-C5-C6-C7 145°; C6-C7-S8-C9 -155°   3.5

C=C[C@@H](OC/C=C/[N+](=O)[O-])B(O)O

conformer  shape                                                                                                                     ΔE (kJ/mol)
1          C1-C2-C3-O4 125°; C2-C3-O4-C5 -69°; C3-O4-C5-C6 -85°; O4-C5-C6-C7 -5°; C6-C7-N8-O9 0°; hydrogen bond O13-H···O4 2.11 Å    0.0
2          C1-C2-C3-O4 128°; C2-C3-O4-C5 -62°; C3-O4-C5-C6 -66°; O4-C5-C6-C7 124°; C6-C7-N8-O9 -1°; hydrogen bond O13-H···O4 2.11 Å  1.0
3          C1-C2-C3-O4 132°; C2-C3-O4-C5 -69°; C3-O4-C5-C6 -83°; O4-C5-C6-C7 -6°; C6-C7-N8-O9 0°; hydrogen bond O13-H···O4 2.15 Å    5.6

C=C[C@@H](OC/C=C\[N+](=O)[O-])B(O)O

conformer  shape                                                                                                                       ΔE (kJ/mol)
1          C1-C2-C3-O4 125°; C2-C3-O4-C5 -70°; C3-O4-C5-C6 177°; O4-C5-C6-C7 177°; C6-C7-N8-O9 -179°; hydrogen bond O13-H···O4 2.11 Å  0.0
2          C1-C2-C3-O4 134°; C2-C3-O4-C5 -69°; C3-O4-C5-C6 179°; O4-C5-C6-C7 176°; C6-C7-N8-O9 -176°; hydrogen bond O13-H···O4 2.16 Å  3.8
3          C1-C2-C3-O4 123°; C2-C3-O4-C5 -68°; C3-O4-C5-C6 92°; O4-C5-C6-C7 -172°; C6-C7-N8-O9 -9°; hydrogen bond O13-H···O4 2.11 Å    4.3